# Reaction enthalpies from bond strengths, calculated (gas phase, 298.15 K, bond dissociation enthalpies in kJ/mol, ±2 kJ/mol)

CCN=C=S + C (methane) -> CN=C=S + CC (ethane)
Broken: N-C in CCN=C=S 309.0, C-H in C (methane) 438.0
Formed: N-C in CN=C=S 305.2, C-H in CC (ethane) 422.8
ΔH = 747.0 - 728.0 = 19.0 kJ/mol

CC(C)c1cccnc1O + C (methane) -> COc1ncccc1C(C)C + [H][H] (hydrogen)
Broken: O-H in CC(C)c1cccnc1O 395.1, C-H in C (methane) 438.0
Formed: O-C in COc1ncccc1C(C)C 298.8, H-H in [H][H] (hydrogen) 435.4
ΔH = 833.1 - 734.2 = 98.9 kJ/mol